## Computed conformers (isolated molecules, atoms numbered as in the SMILES, hydrogens last, ±0.004 eV)

### CSCC(=O)O[C@H](C)C[C@H]1CO1

conformer: shape | ΔE (eV)
1: C1-S2-C3-C4 -70°; S2-C3-C4-O5 87°; C3-C4-O6-C7 176°; C4-O6-C7-C8 -140°; O6-C7-C9-C10 -63° | 0.000
2: C1-S2-C3-C4 70°; S2-C3-C4-O5 -89°; C3-C4-O6-C7 -176°; C4-O6-C7-C8 -86°; O6-C7-C9-C10 -174° | 0.007
3: C1-S2-C3-C4 -68°; S2-C3-C4-O5 5°; C3-C4-O6-C7 -179°; C4-O6-C7-C8 -157°; O6-C7-C9-C10 -173° | 0.045
4: C1-S2-C3-C4 -89°; S2-C3-C4-O5 -119°; C3-C4-O6-C7 -179°; C4-O6-C7-C8 -88°; O6-C7-C9-C10 -64° | 0.046
5: C1-S2-C3-C4 69°; S2-C3-C4-O5 -16°; C3-C4-O6-C7 177°; C4-O6-C7-C8 -83°; O6-C7-C9-C10 -65° | 0.059

### CP(C)C1CCCCCC1

1: C1-P2-C4-C5 74° | 0.000
2: C1-P2-C4-C5 -43° | 0.036
3: C1-P2-C4-C5 -156° | 0.066
4: C1-P2-C4-C5 71° | 0.068
5: C1-P2-C4-C5 105° | 0.157